**Calculated enthalpies of isomers (gas phase, 298.15 K)**

C12H18N2OS (±1.1 kJ/mol):

isomer	ΔH relative to the lowest isomer listed (kJ/mol)
CC(=O)NC1(C[C@@H]2CC[C@H](C#N)C2)CSC1	0.8
CC(=O)NC1(C[C@@H]2CC[C@@H](C#N)C2)CSC1	0.0

C12H12N2OS (±1.1 kJ/mol):

isomer	ΔH relative to the lowest isomer listed (kJ/mol)
Cc1ccc(/C=N\O)cc1Cc1ccns1	8.7
Cc1ccc(/C=N/O)cc1Cc1ccns1	0.0

C6H9NO5 (±2 kJ/mol):

isomer	ΔH relative to the lowest isomer listed (kJ/mol)
C=C[C@@H](OC)OC(=O)C[N+](=O)[O-]	449.9
O=C(OCC1CC1)OC[N+](=O)[O-]	423.5
COC(=O)[C@@]1([N+](=O)[O-])CCOC1	390.3
CC(=O)OC[C@@H](CC=O)[N+](=O)[O-]	346.0
O=C(O)[C@@H]1CCC[C@@H]([N+](=O)[O-])O1	315.7
COC(=O)C[C@@H](N=O)OC(C)=O	265.6
O=C(O)CC/C(CC(=O)O)=N\O	118.5
O=C(O)C[C@@H](N[C@@H]1CO1)C(=O)O	116.2
COC(=O)COC(=O)NCC=O	77.2
CC(=O)[C@@H](O)C(=O)OCC(N)=O	37.1
CC(=O)COC(=O)[C@@H](O)C(N)=O	35.0
NCC(=O)OC(=O)CCC(=O)O	0.0

C8H16Si (±0.8 kJ/mol):

isomer	ΔH relative to the lowest isomer listed (kJ/mol)
C=C[C@@H](C)C[C@@H]([SiH3])C=C	3.6
C=C[C@@H](C)C[C@H]([SiH3])C=C	0.0

C8H12N2O3 (±1 kJ/mol):

isomer	ΔH relative to the lowest isomer listed (kJ/mol)
CC[C@@H]1C(=O)NC(=O)[C@@H]1NC(C)=O	0.9
CC[C@@H]1C(=O)NC(=O)[C@H]1NC(C)=O	0.0

C7H9ClO2 (±0.8 kJ/mol):

isomer	ΔH relative to the lowest isomer listed (kJ/mol)
O=C[C@@H]1C[C@H](Cl)CCC1=O	5.7
O=C[C@@H]1C[C@@H](Cl)CCC1=O	0.0

C9H22N2Si (±0.9 kJ/mol):

isomer	ΔH relative to the lowest isomer listed (kJ/mol)
CN[C@@H]1C[C@@H]([Si](C)(C)C)C[C@@H]1N	5.6
CN[C@@H]1C[C@H]([Si](C)(C)C)C[C@@H]1N	1.1
CN[C@@H]1C[C@@H]([Si](C)(C)C)C[C@H]1N	0.1
CN[C@@H]1C[C@H]([Si](C)(C)C)C[C@H]1N	0.0

C11H10N6O4 (±1.3 kJ/mol):

isomer	ΔH relative to the lowest isomer listed (kJ/mol)
CO/C(=C(\c1cc(C(N)=O)ccn1)[N+](=O)[O-])c1ncn[nH]1	8.9
CO/C(=C(/c1cc(C(N)=O)ccn1)[N+](=O)[O-])c1ncn[nH]1	0.0